Tautomers, computed (gas phase, 298.15 K, ±0.5 kcal/mol):

tautomer A: tautomer B | ΔH (A to B) (kcal/mol) | ΔG (A to B) (kcal/mol)
CC(=O)c1ccc(C(C)=O)o1: C=C(O)c1ccc(C(=C)O)o1 | 23.0 | 24.1
CC(=O)c1ccc(C(C)=O)o1: C=C(O)c1ccc(C(C)=O)o1 | 11.1 | 11.2